**Computed conformers (gas phase, atoms numbered as in the SMILES, hydrogens last, ±0.1 kcal/mol)**

**CO/C(CSC)=N\CC1CC1**

conformer: shape | ΔE (kcal/mol)
- 1: C1-O2-C3-C4 -19°; O2-C3-C4-S5 -71°; C3-C4-S5-C6 -61°; C3-N7-C8-C9 101°; N7-C8-C9-C10 -155° | 0.00
- 2: C1-O2-C3-C4 10°; O2-C3-C4-S5 76°; C3-C4-S5-C6 64°; C3-N7-C8-C9 -178°; N7-C8-C9-C10 -36° | 0.04
- 3: C1-O2-C3-C4 -10°; O2-C3-C4-S5 -75°; C3-C4-S5-C6 -63°; C3-N7-C8-C9 173°; N7-C8-C9-C10 -155° | 0.54
- 4: C1-O2-C3-C4 -9°; O2-C3-C4-S5 -76°; C3-C4-S5-C6 -66°; C3-N7-C8-C9 -83°; N7-C8-C9-C10 -149° | 0.98
- 5: C1-O2-C3-C4 -12°; O2-C3-C4-S5 -74°; C3-C4-S5-C6 -64°; C3-N7-C8-C9 -110°; N7-C8-C9-C10 -33° | 1.41

**COC(=O)c1cnc(CN)nc1**

- 1: C1-O2-C3-O4 0°; O2-C3-C5-C6 0°; N7-C8-C9-N10 149°; C8-C9-N10-H19 50° | 0.00
- 2: C1-O2-C3-O4 0°; O2-C3-C5-C6 -1°; N7-C8-C9-N10 -179°; C8-C9-N10-H19 -57° | 0.00
- 3: C1-O2-C3-O4 0°; O2-C3-C5-C6 180°; N7-C8-C9-N10 148°; C8-C9-N10-H19 50° | 0.03
- 4: C1-O2-C3-O4 0°; O2-C3-C5-C6 179°; N7-C8-C9-N10 -33°; C8-C9-N10-H19 168° | 0.61
- 5: C1-O2-C3-O4 0°; O2-C3-C5-C6 0°; N7-C8-C9-N10 -31°; C8-C9-N10-H19 167° | 0.62

**Cc1ccc([C@H](CN)Cc2ccc(N)cc2)cc1**

- 1: C4-C5-C6-C7 -128°; C5-C6-C7-N8 56°; C6-C7-N8-H27 -57°; C5-C6-C9-C10 -63°; C6-C9-C10-C11 -88° | 0.00
- 2: C4-C5-C6-C7 -128°; C5-C6-C7-N8 57°; C6-C7-N8-H27 -58°; C5-C6-C9-C10 -61°; C6-C9-C10-C11 -83° | 0.03
- 3: C4-C5-C6-C7 52°; C5-C6-C7-N8 57°; C6-C7-N8-H27 -57°; C5-C6-C9-C10 -60°; C6-C9-C10-C11 -81° | 0.06
- 4: C4-C5-C6-C7 -122°; C5-C6-C7-N8 61°; C6-C7-N8-H27 -179°; C5-C6-C9-C10 -60°; C6-C9-C10-C11 96° | 0.13
- 5: C4-C5-C6-C7 90°; C5-C6-C7-N8 -65°; C6-C7-N8-H27 69°; C5-C6-C9-C10 -171°; C6-C9-C10-C11 -99° | 0.40

**CC#C/C=C(\c1ccc(F)cc1)C1CC1**

- 1: C4-C5-C6-C7 40°; C4-C5-C13-C14 85° | 0.00
- 2: C4-C5-C6-C7 152°; C4-C5-C13-C14 114° | 0.86
- 3: C4-C5-C6-C7 -131°; C4-C5-C13-C14 -24° | 0.94

**OB(O)[C@]1(NCc2nc[nH]n2)CCSC1**

- 1: H16-O1-B2-O3 -179°; O1-B2-O3-H17 1°; O1-B2-C4-N5 18°; B2-C4-N5-C6 81°; C4-N5-C6-C7 -176°; hydrogen bond O1-H···N5 2.16 Å | 0.00
- 2: H16-O1-B2-O3 176°; O1-B2-O3-H17 179°; O1-B2-C4-N5 -157°; B2-C4-N5-C6 72°; C4-N5-C6-C7 75°; hydrogen bond O3-H···N5 2.19 Å | 0.35
- 3: H16-O1-B2-O3 -179°; O1-B2-O3-H17 179°; O1-B2-C4-N5 -166°; B2-C4-N5-C6 70°; C4-N5-C6-C7 -140°; hydrogen bond O3-H···N11 2.14 Å | 3.85
- 4: H16-O1-B2-O3 -164°; O1-B2-O3-H17 171°; O1-B2-C4-N5 -179°; B2-C4-N5-C6 -82°; C4-N5-C6-C7 -81°; hydrogen bond O3-H···N5 2.11 Å | 4.95
- 5: H16-O1-B2-O3 0°; O1-B2-O3-H17 0°; O1-B2-C4-N5 -66°; B2-C4-N5-C6 -173°; C4-N5-C6-C7 88° | 10.14

**C=C[C@H](OC(=O)CNC(C)=O)[S@@](C)=O**

- 1: C1-C2-C3-O4 -2°; C2-C3-O4-C5 144°; C3-O4-C5-O6 -17°; O4-C5-C7-N8 172°; C5-C7-N8-C9 -119° | 0.00
- 2: C1-C2-C3-O4 -129°; C2-C3-O4-C5 159°; C3-O4-C5-O6 -1°; O4-C5-C7-N8 179°; C5-C7-N8-C9 -173° | 0.56
- 3: C1-C2-C3-O4 -128°; C2-C3-O4-C5 160°; C3-O4-C5-O6 -1°; O4-C5-C7-N8 169°; C5-C7-N8-C9 -74° | 0.77
- 4: C1-C2-C3-O4 -128°; C2-C3-O4-C5 158°; C3-O4-C5-O6 -2°; O4-C5-C7-N8 -176°; C5-C7-N8-C9 82° | 1.56